Computed isomers of C8H15OPS2 (isolated molecules, 298.15 K, ±2 kJ/mol)

isomer,enthalpy above the lowest of these (kJ/mol)
CP(C)C(=O)[C@@H]1CCCCSS1,2
C=C[C@@H](S/C=C/[S@](C)=O)P(C)C,198
CC(=O)[C@@H]1CCS[C@@H](P(C)C)S1,0
C=C[C@@H](S/C=C/P(C)C)[S@@](C)=O,198